Reaction energies (calculated, gas phase, 298.15 K, ±4 kJ/mol)

{"reaction": "COC(=O)OCc1ccc(C#N)cc1 + nitric acid, O[N+](=O)[O-] -> COC(=O)OCc1ccc(C#N)c([N+](=O)[O-])c1 + water, O", "type": "nitration of the aromatic ring with nitric acid", "delta_h_kj_per_mol": -97.4}
{"reaction": "C#Cc1cccnc1-c1ccc(N)cc1 + chlorine, ClCl -> C#Cc1cccnc1-c1ccc(N)cc1Cl + hydrogen chloride, Cl", "type": "chlorination of the aromatic ring", "delta_h_kj_per_mol": -115.7}
{"reaction": "OCCc1cn[nH]n1 + methane, C -> ethanol, CCO + Cc1cn[nH]n1", "type": "exchange of groups with methane", "delta_h_kj_per_mol": 17.5}